## Computed dissociation curves (isolated molecules, molecules kept rigid in the shapes that they have in contact, zero with the same shapes far apart, from a machine-learned potential, ±0.4 kJ/mol)

### C/N=C(/C)Br and acetylene (C#C), N···H

{"distance_angstrom": 1.89, "interaction_energy_kj_per_mol": -6}
{"distance_angstrom": 2.09, "interaction_energy_kj_per_mol": -13}
{"distance_angstrom": 2.29, "interaction_energy_kj_per_mol": -14}
{"distance_angstrom": 2.49, "interaction_energy_kj_per_mol": -13}
{"distance_angstrom": 2.69, "interaction_energy_kj_per_mol": -12}
{"distance_angstrom": 2.99, "interaction_energy_kj_per_mol": -9}
{"distance_angstrom": 3.29, "interaction_energy_kj_per_mol": -6}
{"distance_angstrom": 3.79, "interaction_energy_kj_per_mol": -4}
{"distance_angstrom": 4.29, "interaction_energy_kj_per_mol": -2}
{"distance_angstrom": 5.29, "interaction_energy_kj_per_mol": -1}
{"distance_angstrom": 6.29, "interaction_energy_kj_per_mol": 0}
{"distance_angstrom": 8.29, "interaction_energy_kj_per_mol": 0}

### CC(=O)CCF and ammonia (N), C···N

{"distance_angstrom": 2.68, "interaction_energy_kj_per_mol": -10}
{"distance_angstrom": 2.88, "interaction_energy_kj_per_mol": -17}
{"distance_angstrom": 3.08, "interaction_energy_kj_per_mol": -19}
{"distance_angstrom": 3.28, "interaction_energy_kj_per_mol": -18}
{"distance_angstrom": 3.48, "interaction_energy_kj_per_mol": -16}
{"distance_angstrom": 3.78, "interaction_energy_kj_per_mol": -13}
{"distance_angstrom": 4.08, "interaction_energy_kj_per_mol": -10}
{"distance_angstrom": 4.58, "interaction_energy_kj_per_mol": -6}
{"distance_angstrom": 5.08, "interaction_energy_kj_per_mol": -4}
{"distance_angstrom": 6.08, "interaction_energy_kj_per_mol": -2}
{"distance_angstrom": 7.08, "interaction_energy_kj_per_mol": -1}
{"distance_angstrom": 9.08, "interaction_energy_kj_per_mol": 0}

### [SiH3]/C=C/P and pyrrole (c1cc[nH]c1), P···N

{"distance_angstrom": 3.05, "interaction_energy_kj_per_mol": -11}
{"distance_angstrom": 3.25, "interaction_energy_kj_per_mol": -20}
{"distance_angstrom": 3.45, "interaction_energy_kj_per_mol": -22}
{"distance_angstrom": 3.65, "interaction_energy_kj_per_mol": -21}
{"distance_angstrom": 3.85, "interaction_energy_kj_per_mol": -18}
{"distance_angstrom": 4.15, "interaction_energy_kj_per_mol": -14}
{"distance_angstrom": 4.45, "interaction_energy_kj_per_mol": -11}
{"distance_angstrom": 4.95, "interaction_energy_kj_per_mol": -7}
{"distance_angstrom": 5.45, "interaction_energy_kj_per_mol": -4}
{"distance_angstrom": 6.45, "interaction_energy_kj_per_mol": -2}
{"distance_angstrom": 7.45, "interaction_energy_kj_per_mol": -1}
{"distance_angstrom": 9.45, "interaction_energy_kj_per_mol": 0}